Conformers, calculated (isolated molecules, atoms numbered as in the SMILES, hydrogens last, ±0.4 kJ/mol):

CC#Cc1ccnc(OC(C)=O)n1:

conformer: shape, ΔE (kJ/mol)
1: N7-C8-O9-C10 90°; C8-O9-C10-C11 -180°, 0.0
2: N7-C8-O9-C10 145°; C8-O9-C10-C11 -32°, 13.2
3: N7-C8-O9-C10 41°; C8-O9-C10-C11 30°, 14.3

FC(F)c1nc[nH]c1/N=C/c1ncns1:

1: F1-C2-C4-N5 -121°; N7-C8-N9-C10 178°; N9-C10-C11-N12 180°, 0.0
2: F1-C2-C4-N5 -120°; N7-C8-N9-C10 179°; N9-C10-C11-N12 0°, 14.4

FC(F)c1nc[nH]c1/N=C\c1ncns1:

1: F1-C2-C4-N5 58°; N7-C8-N9-C10 0°; N9-C10-C11-N12 -1°; hydrogen bond N7-H···N12 1.87 Å, 0.0
2: F1-C2-C4-N5 97°; N7-C8-N9-C10 109°; N9-C10-C11-N12 -171°, 14.0
3: F1-C2-C4-N5 -174°; N7-C8-N9-C10 -119°; N9-C10-C11-N12 174°, 14.5

C#CC[C@H]1CC[C@@H](CC(C)=O)CC1:

1: C2-C3-C4-C5 60°; C6-C7-C8-C9 -168°; C7-C8-C9-C10 -169°; C3 on C4 axial; C8 on C7 equatorial, 0.0
2: C2-C3-C4-C5 61°; C6-C7-C8-C9 -69°; C7-C8-C9-C10 168°; C3 on C4 axial; C8 on C7 equatorial, 0.4
3: C2-C3-C4-C5 175°; C6-C7-C8-C9 -70°; C7-C8-C9-C10 171°; C3 on C4 equatorial; C8 on C7 axial, 0.9
4: C2-C3-C4-C5 176°; C6-C7-C8-C9 -179°; C7-C8-C9-C10 60°; C3 on C4 axial; C8 on C7 equatorial, 3.5
5: C2-C3-C4-C5 177°; C6-C7-C8-C9 70°; C7-C8-C9-C10 106°; C3 on C4 axial; C8 on C7 equatorial, 6.4

Cc1ccc([C@@H](Cl)Cc2cccs2)cc1:

1: C4-C5-C6-Cl7 -54°; C5-C6-C8-C9 61°; C6-C8-C9-C10 -90°, 0.0
2: C4-C5-C6-Cl7 -53°; C5-C6-C8-C9 61°; C6-C8-C9-C10 81°, 0.7
3: C4-C5-C6-Cl7 -41°; C5-C6-C8-C9 -55°; C6-C8-C9-C10 -79°, 4.3
4: C4-C5-C6-Cl7 143°; C5-C6-C8-C9 -53°; C6-C8-C9-C10 99°, 4.6
5: C4-C5-C6-Cl7 -50°; C5-C6-C8-C9 176°; C6-C8-C9-C10 107°, 4.8